# Computed conformers (isolated molecules, atoms numbered as in the SMILES, hydrogens last, machine-learned potential, ±0.4 kJ/mol)

## C#C/C=C/CO[C@H](C=C)CO

conformer	shape	energy above the lowest (kJ/mol)
1	C3-C4-C5-O6 124°; C4-C5-O6-C7 -66°; C5-O6-C7-C8 -68°; O6-C7-C8-C9 124°; O6-C7-C10-O11 -58°	0.0
2	C3-C4-C5-O6 -124°; C4-C5-O6-C7 -176°; C5-O6-C7-C8 -72°; O6-C7-C8-C9 124°; O6-C7-C10-O11 -58°	2.8
3	C3-C4-C5-O6 -122°; C4-C5-O6-C7 64°; C5-O6-C7-C8 -102°; O6-C7-C8-C9 -12°; O6-C7-C10-O11 -60°	6.9
4	C3-C4-C5-O6 -125°; C4-C5-O6-C7 -177°; C5-O6-C7-C8 -69°; O6-C7-C8-C9 137°; O6-C7-C10-O11 -175°	9.5
5	C3-C4-C5-O6 5°; C4-C5-O6-C7 82°; C5-O6-C7-C8 -150°; O6-C7-C8-C9 138°; O6-C7-C10-O11 -175°	11.5

## C#C/C=C\CO[C@H](C=C)CO

conformer	shape	energy above the lowest (kJ/mol)
1	C3-C4-C5-O6 126°; C4-C5-O6-C7 -76°; C5-O6-C7-C8 -73°; O6-C7-C8-C9 116°; O6-C7-C10-O11 57°	0.0
2	C3-C4-C5-O6 -139°; C4-C5-O6-C7 179°; C5-O6-C7-C8 -68°; O6-C7-C8-C9 119°; O6-C7-C10-O11 59°	3.8
3	C3-C4-C5-O6 119°; C4-C5-O6-C7 -76°; C5-O6-C7-C8 -75°; O6-C7-C8-C9 132°; O6-C7-C10-O11 -176°	3.9
4	C3-C4-C5-O6 14°; C4-C5-O6-C7 -167°; C5-O6-C7-C8 -72°; O6-C7-C8-C9 124°; O6-C7-C10-O11 -57°	4.6
5	C3-C4-C5-O6 -142°; C4-C5-O6-C7 -180°; C5-O6-C7-C8 -70°; O6-C7-C8-C9 138°; O6-C7-C10-O11 -175°	6.9

## C#C/C=C\CO[C@H](C=C)N(C)C

conformer	shape	energy above the lowest (kJ/mol)
1	C3-C4-C5-O6 -117°; C4-C5-O6-C7 77°; C5-O6-C7-C8 -166°; O6-C7-C8-C9 3°; O6-C7-N10-C11 -160°	0.0
2	C3-C4-C5-O6 139°; C4-C5-O6-C7 176°; C5-O6-C7-C8 -171°; O6-C7-C8-C9 137°; O6-C7-N10-C11 -166°	1.2
3	C3-C4-C5-O6 -132°; C4-C5-O6-C7 -176°; C5-O6-C7-C8 -168°; O6-C7-C8-C9 138°; O6-C7-N10-C11 -164°	1.5
4	C3-C4-C5-O6 138°; C4-C5-O6-C7 177°; C5-O6-C7-C8 -170°; O6-C7-C8-C9 0°; O6-C7-N10-C11 -164°	3.6
5	C3-C4-C5-O6 -135°; C4-C5-O6-C7 -88°; C5-O6-C7-C8 -85°; O6-C7-C8-C9 -3°; O6-C7-N10-C11 59°	3.7

## C#C/C=C\CO[C@H](C=C)c1ccccc1

conformer	shape	energy above the lowest (kJ/mol)
1	C3-C4-C5-O6 -120°; C4-C5-O6-C7 74°; C5-O6-C7-C8 -166°; O6-C7-C8-C9 -133°; O6-C7-C10-C11 42°	0.0
2	C3-C4-C5-O6 135°; C4-C5-O6-C7 179°; C5-O6-C7-C8 -167°; O6-C7-C8-C9 -133°; O6-C7-C10-C11 -141°	3.3
3	C3-C4-C5-O6 -136°; C4-C5-O6-C7 -174°; C5-O6-C7-C8 -169°; O6-C7-C8-C9 0°; O6-C7-C10-C11 54°	3.6
4	C3-C4-C5-O6 135°; C4-C5-O6-C7 -87°; C5-O6-C7-C8 -170°; O6-C7-C8-C9 -2°; O6-C7-C10-C11 -116°	3.7
5	C3-C4-C5-O6 -139°; C4-C5-O6-C7 -179°; C5-O6-C7-C8 -166°; O6-C7-C8-C9 -133°; O6-C7-C10-C11 -137°	3.8

## C#C/C=C/CO[C@H](C=C)c1ccncc1

conformer	shape	energy above the lowest (kJ/mol)
1	C3-C4-C5-O6 -124°; C4-C5-O6-C7 63°; C5-O6-C7-C8 -174°; O6-C7-C8-C9 0°; O6-C7-C10-C11 51°	0.0
2	C3-C4-C5-O6 -7°; C4-C5-O6-C7 -82°; C5-O6-C7-C8 -76°; O6-C7-C8-C9 121°; O6-C7-C10-C11 -180°	0.7
3	C3-C4-C5-O6 2°; C4-C5-O6-C7 -175°; C5-O6-C7-C8 -165°; O6-C7-C8-C9 -131°; O6-C7-C10-C11 -144°	1.4
4	C3-C4-C5-O6 3°; C4-C5-O6-C7 -174°; C5-O6-C7-C8 -168°; O6-C7-C8-C9 2°; O6-C7-C10-C11 -138°	1.5
5	C3-C4-C5-O6 8°; C4-C5-O6-C7 81°; C5-O6-C7-C8 -162°; O6-C7-C8-C9 124°; O6-C7-C10-C11 -152°	2.1

## C#C/C=C\CO[C@H](C=C)c1ccncc1

conformer	shape	energy above the lowest (kJ/mol)
1	C3-C4-C5-O6 -121°; C4-C5-O6-C7 73°; C5-O6-C7-C8 -168°; O6-C7-C8-C9 0°; O6-C7-C10-C11 44°	0.0
2	C3-C4-C5-O6 127°; C4-C5-O6-C7 -74°; C5-O6-C7-C8 -75°; O6-C7-C8-C9 118°; O6-C7-C10-C11 -176°	0.1
3	C3-C4-C5-O6 -113°; C4-C5-O6-C7 75°; C5-O6-C7-C8 -167°; O6-C7-C8-C9 126°; O6-C7-C10-C11 -150°	1.0
4	C3-C4-C5-O6 128°; C4-C5-O6-C7 180°; C5-O6-C7-C8 -169°; O6-C7-C8-C9 -1°; O6-C7-C10-C11 -144°	3.7
5	C3-C4-C5-O6 127°; C4-C5-O6-C7 -179°; C5-O6-C7-C8 -166°; O6-C7-C8-C9 -132°; O6-C7-C10-C11 34°	3.9